## Calculated vibrations (gas phase, harmonic)

### O=C[C@@H]1CCC=C[C@H]1c1ccncc1, C12H13NO

Vibrational wavenumbers, cm⁻¹: 37, 63, 84, 97, 153, 203, 234, 282, 300, 357, 369, 386, 420, 531, 561, 608, 670, 682, 710, 742, 764, 823, 848, 859, 890, 903, 944, 955, 982, 989, 1004, 1006, 1011, 1047, 1068, 1092, 1102, 1106, 1130, 1184, 1219, 1228, 1241, 1253, 1261, 1296, 1301, 1314, 1368, 1377, 1380, 1397, 1416, 1430, 1447, 1484, 1497, 1530, 1608, 1646, 1701, 1777, 2918, 3011, 3020, 3032, 3041, 3071, 3083, 3155, 3167, 3173, 3176, 3185, 3204
Zero-point energy: 590 kJ/mol
Entropy at 298.15 K (vibrations below 60 cm^-1 counted as 60): 453.0 J/(mol K)
Rotational constants (GHz): 1.208, 0.517, 0.408

### N#Cc1ccc(NC(=O)NBr)cc1, C8H6BrN3O

Vibrational wavenumbers, cm⁻¹: 28, 42, 78, 113, 129, 148, 199, 272, 326, 379, 411, 428, 475, 512, 537, 548, 553, 638, 656, 729, 755, 775, 824, 834, 866, 891, 967, 996, 1021, 1038, 1140, 1199, 1226, 1260, 1282, 1329, 1338, 1351, 1443, 1549, 1577, 1638, 1661, 1770, 2279, 3178, 3207, 3213, 3257, 3571, 3611
Zero-point energy: 348 kJ/mol
Entropy at 298.15 K (vibrations below 60 cm^-1 counted as 60): 462.1 J/(mol K)
Rotational constants (GHz): 1.974, 0.210, 0.191